Relaxed molecules, calculated positions (Å). Atoms in the order of the SMILES, hydrogens last

21
C6H8F3NO3
C -1.495 1.220 2.999
C -1.571 0.185 1.920
O -2.264 -0.799 1.931
O -0.738 0.479 0.897
C -0.733 -0.503 -0.158
N 0.125 -0.034 -1.189
C -0.398 0.668 -2.248
O 0.263 1.235 -3.084
C 1.550 0.004 -0.971
C 2.218 -1.293 -1.369
F 1.763 -2.325 -0.642
F 2.015 -1.592 -2.649
F 3.535 -1.210 -1.166
H -2.315 1.074 3.694
H -1.525 2.218 2.571
H -0.549 1.111 3.527
H -0.387 -1.450 0.247
H -1.743 -0.626 -0.543
H -1.496 0.648 -2.258
H 1.971 0.797 -1.586
H 1.772 0.193 0.077

Bonds of each atom but hydrogen, with their lengths:
C1: C2 1.497, H14 1.085, H15 1.086, H16 1.089
C2: C1 1.497, O3 1.204, O4 1.352
O3: C2 1.204
O4: C2 1.352, C5 1.441
C5: O4 1.441, N6 1.421, H17 1.087, H18 1.088
N6: C5 1.421, C7 1.374, C9 1.442
C7: N6 1.374, O8 1.207, H19 1.098
O8: C7 1.207
C9: N6 1.442, C10 1.512, H20 1.088, H21 1.088
C10: C9 1.512, F11 1.342, F12 1.330, F13 1.335
F11: C10 1.342
F12: C10 1.330
F13: C10 1.335

Double bonds: C2=O3, C7=O8

SMILES: CC(=O)OCN(C=O)CC(F)(F)F

30
C10H17O2P
C 1.033 1.959 -1.956
C 1.263 0.797 -1.341
C 0.204 -0.090 -0.770
C 0.488 -0.415 0.702
C 0.438 0.811 1.599
C 0.909 0.575 3.015
C 1.235 -0.608 3.532
C -0.969 1.367 1.677
O -1.978 0.789 1.367
O -0.977 2.622 2.174
P 0.131 -1.668 -1.760
C -1.414 -2.386 -1.066
C -0.565 -0.991 -3.317
H 1.840 2.551 -2.362
H 0.027 2.341 -2.070
H 2.285 0.439 -1.247
H -0.771 0.399 -0.857
H -0.232 -1.148 1.067
H 1.481 -0.863 0.777
H 1.054 1.609 1.175
H 0.961 1.461 3.637
H 1.560 -0.685 4.559
H 1.192 -1.522 2.957
H -1.904 2.886 2.229
H -1.760 -3.171 -1.739
H -2.199 -1.635 -0.961
H -1.226 -2.842 -0.095
H 0.173 -0.361 -3.809
H -1.468 -0.404 -3.132
H -0.811 -1.815 -3.985

Bonds of each atom but hydrogen, with their lengths:
C1: C2 1.335, H14 1.080, H15 1.082
C2: C1 1.335, C3 1.495, H16 1.087
C3: C2 1.495, C4 1.534, P11 1.864, H17 1.094
C4: C3 1.534, C5 1.520, H18 1.090, H19 1.092
C5: C4 1.520, C6 1.511, C8 1.515, H20 1.094
C6: C5 1.511, C7 1.332, H21 1.084
C7: C6 1.332, H22 1.080, H23 1.081
C8: C5 1.515, O9 1.203, O10 1.350
O9: C8 1.203
O10: C8 1.350, H24 0.965
P11: C3 1.864, C12 1.840, C13 1.835
C12: P11 1.840, H25 1.090, H26 1.091, H27 1.089
C13: P11 1.835, H28 1.088, H29 1.093, H30 1.089

Double bonds: C1=C2, C6=C7, C8=O9

SMILES: C=C[C@H](C[C@H](C=C)C(=O)O)P(C)C

17
C6H8BrClO
C -0.436 0.861 1.973
C 0.333 0.633 0.907
C 0.614 1.699 -0.098
Cl 2.360 2.123 -0.100
C 0.939 -0.713 0.639
O 0.614 -1.166 -0.677
C -0.690 -1.480 -0.843
C -1.305 -1.409 -2.020
Br -0.447 -0.776 -3.562
H -0.850 1.840 2.167
H -0.662 0.074 2.679
H 0.389 1.362 -1.107
H 0.068 2.609 0.124
H 2.024 -0.659 0.653
H 0.603 -1.439 1.383
H -1.228 -1.832 0.031
H -2.325 -1.727 -2.151

Bonds of each atom but hydrogen, with their lengths:
C1: C2 1.334, H10 1.080, H11 1.081
C2: C1 1.334, C3 1.492, C5 1.500
C3: C2 1.492, Cl4 1.797, H12 1.087, H13 1.084
Cl4: C3 1.797
C5: C2 1.500, O6 1.429, H14 1.086, H15 1.092
O6: C5 1.429, C7 1.352
C7: O6 1.352, C8 1.330, H16 1.085
C8: C7 1.330, Br9 1.875, H17 1.076
Br9: C8 1.875

Double bonds: C1=C2, C7=C8

SMILES: C=C(CCl)CO/C=C\Br

27
C7H16O4
C 1.120 2.127 0.862
O -0.057 1.399 0.547
C 0.093 0.017 0.499
C 0.943 -0.457 -0.677
C 0.687 0.274 -1.995
C -0.763 0.266 -2.463
O -1.320 -1.036 -2.488
O -1.178 -0.531 0.323
C -2.153 -0.114 1.277
O 0.632 -0.358 1.742
C 0.854 -1.749 1.905
H 0.857 3.175 0.761
H 1.930 1.895 0.168
H 1.448 1.922 1.879
H 0.754 -1.522 -0.812
H 1.993 -0.353 -0.400
H 1.306 -0.202 -2.757
H 1.013 1.313 -1.916
H -0.813 0.645 -3.482
H -1.360 0.925 -1.830
H -1.509 -1.250 -1.569
H -3.026 -0.732 1.096
H -2.404 0.936 1.140
H -1.790 -0.271 2.291
H -0.037 -2.323 1.647
H 1.693 -2.095 1.300
H 1.089 -1.897 2.955

Bonds of each atom but hydrogen, with their lengths:
C1: O2 1.419, H12 1.085, H13 1.092, H14 1.088
O2: C1 1.419, C3 1.391
C3: O2 1.391, C4 1.526, O8 1.395, O10 1.406
C4: C3 1.526, C5 1.529, H15 1.090, H16 1.091
C5: C4 1.529, C6 1.524, H17 1.091, H18 1.092
C6: C5 1.524, O7 1.416, H19 1.088, H20 1.092
O7: C6 1.416, H21 0.962
O8: C3 1.395, C9 1.426
C9: O8 1.426, H22 1.085, H23 1.088, H24 1.088
O10: C3 1.406, C11 1.418
C11: O10 1.418, H25 1.091, H26 1.091, H27 1.086

SMILES: COC(CCCO)(OC)OC

21
C6H11NO3
C 2.783 1.311 0.966
C 1.808 1.120 0.080
C 1.319 -0.231 -0.337
C -0.170 -0.430 -0.016
N -0.989 0.503 -0.760
C -2.345 0.600 -0.263
O -2.381 1.344 0.929
C -0.541 -1.872 -0.319
O -1.150 -2.238 -1.291
O -0.076 -2.721 0.616
H 3.288 0.476 1.436
H 3.104 2.304 1.244
H 1.313 1.970 -0.371
H 1.901 -1.006 0.161
H 1.448 -0.360 -1.416
H -0.327 -0.253 1.048
H -1.007 0.232 -1.736
H -2.786 -0.368 -0.008
H -2.949 1.062 -1.047
H -1.916 2.167 0.755
H -0.324 -3.610 0.328

Bonds of each atom but hydrogen, with their lengths:
C1: C2 1.331, H11 1.083, H12 1.080
C2: C1 1.331, C3 1.496, H13 1.082
C3: C2 1.496, C4 1.536, H14 1.090, H15 1.094
C4: C3 1.536, N5 1.447, C8 1.519, H16 1.090
N5: C4 1.447, C6 1.447, H17 1.013
C6: N5 1.447, O7 1.406, H18 1.094, H19 1.092
O7: C6 1.406, H20 0.961
C8: C4 1.519, O9 1.204, O10 1.346
O9: C8 1.204
O10: C8 1.346, H21 0.967

Double bonds: C1=C2, C8=O9

SMILES: C=CC[C@@H](NCO)C(=O)O

15
C3H9NOSi
C 1.733 -0.177 1.672
Si 0.496 1.067 1.077
N -0.168 0.651 -0.492
C -0.913 -0.485 -0.629
C -1.504 -0.780 -1.984
O -1.092 -1.220 0.329
H 1.244 -1.134 1.846
H 2.186 0.158 2.605
H 2.526 -0.318 0.939
H -0.597 1.248 2.045
H 1.144 2.372 0.824
H -0.050 1.229 -1.308
H -1.130 -0.122 -2.764
H -2.585 -0.674 -1.917
H -1.287 -1.814 -2.241

Bonds of each atom but hydrogen, with their lengths:
C1: Si2 1.852, H7 1.089, H8 1.090, H9 1.089
Si2: C1 1.852, N3 1.754, H10 1.471, H11 1.479
N3: Si2 1.754, C4 1.365, H12 1.007
C4: N3 1.365, C5 1.507, O6 1.221
C5: C4 1.507, H13 1.087, H14 1.088, H15 1.087
O6: C4 1.221

Double bond: C4=O6

SMILES: C[SiH2]NC(C)=O

20
C7H12O
C -1.932 -0.320 0.754
C -0.655 0.457 0.467
C -0.986 1.803 -0.170
C 0.287 -0.340 -0.436
C 0.786 -1.651 0.122
C 2.102 -1.723 -0.069
O 2.661 -0.630 -0.664
C 1.627 0.376 -0.683
H -2.606 0.262 1.383
H -1.728 -1.261 1.262
H -2.457 -0.545 -0.177
H -0.131 0.633 1.412
H -1.655 2.381 0.467
H -1.483 1.653 -1.130
H -0.092 2.402 -0.343
H -0.237 -0.515 -1.385
H 0.178 -2.435 0.538
H 2.793 -2.520 0.152
H 1.836 1.076 0.131
H 1.690 0.898 -1.632

Bonds of each atom but hydrogen, with their lengths:
C1: C2 1.522, H9 1.090, H10 1.089, H11 1.092
C2: C1 1.522, C3 1.525, C4 1.529, H12 1.095
C3: C2 1.525, H13 1.090, H14 1.091, H15 1.090
C4: C2 1.529, C5 1.510, C8 1.539, H16 1.098
C5: C4 1.510, C6 1.332, H17 1.076
C6: C5 1.332, O7 1.364, H18 1.078
O7: C6 1.364, C8 1.443
C8: C4 1.539, O7 1.443, H19 1.094, H20 1.085

Double bond: C5=C6

SMILES: CC(C)[C@@H]1C=COC1

26
C8H14O3S
C -0.894 2.138 0.756
C -1.267 1.190 -0.101
C -2.191 0.081 0.291
O -1.477 -1.138 0.204
C -2.304 -2.245 0.489
C -0.800 1.148 -1.533
O 0.393 1.886 -1.763
C 1.537 1.298 -1.363
C 1.677 0.127 -0.732
S 3.320 -0.398 -0.388
C 3.045 -0.742 1.355
O 3.539 -1.719 -1.025
H -0.220 2.929 0.459
H -1.255 2.131 1.774
H -2.563 0.239 1.308
H -3.059 0.042 -0.383
H -1.694 -3.138 0.394
H -3.141 -2.301 -0.213
H -2.702 -2.184 1.506
H -0.662 0.113 -1.850
H -1.547 1.607 -2.179
H 2.394 1.906 -1.617
H 0.866 -0.531 -0.445
H 2.255 -1.487 1.435
H 2.770 0.179 1.866
H 3.977 -1.137 1.751

Bonds of each atom but hydrogen, with their lengths:
C1: C2 1.331, H13 1.081, H14 1.080
C2: C1 1.331, C3 1.496, C6 1.507
C3: C2 1.496, O4 1.415, H15 1.094, H16 1.100
O4: C3 1.415, C5 1.411
C5: O4 1.411, H17 1.086, H18 1.094, H19 1.094
C6: C2 1.507, O7 1.422, H20 1.091, H21 1.089
O7: C6 1.422, C8 1.347
C8: O7 1.347, C9 1.338, H22 1.081
C9: C8 1.338, S10 1.759, H23 1.083
S10: C9 1.759, C11 1.798, O12 1.483
C11: S10 1.798, H24 1.089, H25 1.089, H26 1.087
O12: S10 1.483

Double bonds: C1=C2, C8=C9, S10=O12

SMILES: C=C(COC)CO/C=C/[S@@](C)=O